## Computed bond dissociation enthalpies (isolated molecules, 298.15 K, some bonds left out, ±0.5 kcal/mol)

### CC(C)C1CC1C=CF

bond: radicals formed; bond dissociation enthalpy (kcal/mol)
C-C: [CH3] + C[CH]C1CC1C=CF; 87.4
C-H: C[C](C)C1CC1C=CF + [H]; 95.7
C-H: CC(C)C1C[C]1C=CF + [H]; 96.5
C-C: C[CH]C + FC=CC1[CH]C1; 99.1
C-H: [CH2]C(C)C1CC1C=CF + [H]; 102.8
C-H: CC(C)[C]1CC1C=CF + [H]; 106.4
C-H: CC(C)C1[CH]C1C=CF + [H]; 109.1
C-H: CC(C)C1CC1[C]=CF + [H]; 109.9
C-H: CC(C)C1CC1C=[C]F + [H]; 114.4
C-C: CC(C)C1[CH]C1 + [CH]=CF; 114.7
C-F: [CH]=CC1CC1C(C)C + [F]; 125.2

### CCC(C)c1ccc(F)cc1

C-C: [CH2]C + C[CH]c1ccc(F)cc1; 76.1
C-C: CC[CH]c1ccc(F)cc1 + [CH3]; 77.4
C-H: CC[C](C)c1ccc(F)cc1 + [H]; 87.6
C-C: [CH3] + [CH2]C(C)c1ccc(F)cc1; 89.9
C-H: C[CH]C(C)c1ccc(F)cc1 + [H]; 98.8
C-H: [CH2]CC(C)c1ccc(F)cc1 + [H]; 101.5
C-H: [CH2]C(CC)c1ccc(F)cc1 + [H]; 101.5
C-C: C[CH]CC + Fc1cc[c]cc1; 102.1
C-H: CCC(C)c1[c]cc(F)cc1 + [H]; 112.3
C-H: CCC(C)c1c[c]c(F)cc1 + [H]; 114.8
C-F: CCC(C)c1cc[c]cc1 + [F]; 126.6

### C=C(CCl)C1CC1

C-Cl: [CH2]C(=C)C1CC1 + [Cl]; 71.7
C-H: C=C([CH]Cl)C1CC1 + [H]; 86.0
C-C: C=[C]C1CC1 + [CH2]Cl; 96.0
C-H: C=C(CCl)[C]1CC1 + [H]; 96.3
C-C: C=[C]CCl + [CH]1CC1; 108.2
C-H: C=C(CCl)C1[CH]C1 + [H]; 108.7
C-H: [CH]=C(CCl)C1CC1 + [H]; 112.4

### CCOC(N)(C(=O)O)C1(Cl)CCCCC1F

C-C: CCO[C](N)C(=O)O + FC1CCCC[C]1Cl; 66.8
C-O: CC[O] + N[C](C(=O)O)C1(Cl)CCCCC1F; 67.8
C-N: CCO[C](C(=O)O)C1(Cl)CCCCC1F + [NH2]; 80.3
C-C: CCO[C](N)C1(Cl)CCCCC1F + O=[C]O; 81.2
C-Cl: CCOC(N)([C]1CCCCC1F)C(=O)O + [Cl]; 81.3
C-O: [CH2]C + NC([O])(C(=O)O)C1(Cl)CCCCC1F; 86.6
C-C: [CH3] + [CH2]OC(N)(C(=O)O)C1(Cl)CCCCC1F; 88.7
C-H: C[CH]OC(N)(C(=O)O)C1(Cl)CCCCC1F + [H]; 95.6
C-H: CCOC(N)(C(=O)O)C1(Cl)CCCC[C]1F + [H]; 97.9
C-H: CCOC(N)(C(=O)O)C1(Cl)[CH]CCCC1F + [H]; 98.6
C-H: CCOC(N)(C(=O)O)C1(Cl)CC[CH]CC1F + [H]; 99.4
C-H: CCOC(N)(C(=O)O)C1(Cl)C[CH]CCC1F + [H]; 99.8
C-H: CCOC(N)(C(=O)O)C1(Cl)CCC[CH]C1F + [H]; 100.8
C-H: [CH2]COC(N)(C(=O)O)C1(Cl)CCCCC1F + [H]; 103.0
N-H: CCOC([NH])(C(=O)O)C1(Cl)CCCCC1F + [H]; 103.7
C-O: CCOC(N)([C]=O)C1(Cl)CCCCC1F + [OH]; 107.3
C-F: CCOC(N)(C(=O)O)C1(Cl)[CH]CCCC1 + [F]; 113.1

### NCN=CCCO

C-N: [CH2]N + [N]=CCCO; 72.3
C-N: [NH2] + [CH2]N=CCCO; 77.4
C-C: [CH2]C=NCN + [CH2]O; 78.7
C-H: N[CH]N=CCCO + [H]; 79.1
C-H: NCN=C[CH]CO + [H]; 89.4
C-C: [CH]=NCN + [CH2]CO; 93.2
C-H: NCN=CC[CH]O + [H]; 94.5
C-H: NCN=[C]CCO + [H]; 97.1
C-O: [CH2]CC=NCN + [OH]; 97.3
N-H: [NH]CN=CCCO + [H]; 101.6
O-H: NCN=CCC[O] + [H]; 108.6

### CC

C-C: [CH3] + [CH3]; 90.0
C-H: [CH2]C + [H]; 101.0

### O=C(O)C1CCN=N1

C-C: O=[C]O + [CH]1CCN=N1; 76.1
C-H: O=C(O)[C]1CCN=N1 + [H]; 82.4
C-H: O=C(O)C1C[CH]N=N1 + [H]; 85.9
C-H: O=C(O)C1[CH]CN=N1 + [H]; 99.9
C-O: O=[C]C1CCN=N1 + [OH]; 109.7
O-H: [O]C(=O)C1CCN=N1 + [H]; 110.8

### CC(C)(C)c1cccc(C=CCF)c1

C-C: [CH3] + C[C](C)c1cccc(C=CCF)c1; 75.9
C-H: CC(C)(C)c1cccc(C=C[CH]F)c1 + [H]; 79.8
C-F: [CH2]C=Cc1cccc(C(C)(C)C)c1 + [F]; 92.7
C-C: C[C](C)C + FCC=Cc1c[c]ccc1; 98.4
C-H: [CH2]C(C)(C)c1cccc(C=CCF)c1 + [H]; 102.0
C-C: [CH]=Cc1cccc(C(C)(C)C)c1 + [CH2]F; 103.2
C-H: CC(C)(C)c1cccc([C]=CCF)c1 + [H]; 104.2
C-H: CC(C)(C)c1cccc(C=[C]CF)c1 + [H]; 109.9
C-H: CC(C)(C)c1[c]c(C=CCF)ccc1 + [H]; 110.8
C-H: CC(C)(C)c1[c]ccc(C=CCF)c1 + [H]; 111.7
C-H: CC(C)(C)c1c[c]cc(C=CCF)c1 + [H]; 112.4
C-H: CC(C)(C)c1cc[c]c(C=CCF)c1 + [H]; 112.5
C-C: CC(C)(C)c1c[c]ccc1 + [CH]=CCF; 116.9